## Calculated bond lengths and angles (gas phase, atoms numbered as in the SMILES, hydrogens last)

### Cc1ccc(CC(=O)/N=C\CO)cc1

| bond | length (Å) |
| --- | --- |
| C1-C2 | 1.502 |
| C2:C3 | 1.395 |
| C3:C4 | 1.393 |
| C4:C5 | 1.393 |
| C5-C6 | 1.507 |
| C6-C7 | 1.520 |
| C7=O8 | 1.208 |
| C7-N9 | 1.402 |
| N9=C10 | 1.270 |
| C10-C11 | 1.505 |
| C11-O12 | 1.416 |
| C5:C13 | 1.395 |
| C13:C14 | 1.389 |
| C14:C2 | 1.396 |

| angle | value (degrees) |
| --- | --- |
| C1-C2-C3 | 121.0 |
| C1-C2-C14 | 121.0 |
| C3-C2-C14 | 118.0 |
| C2-C3-C4 | 121.0 |
| C3-C4-C5 | 120.7 |
| C4-C5-C6 | 121.4 |
| C4-C5-C13 | 118.4 |
| C6-C5-C13 | 120.2 |
| C5-C6-C7 | 110.0 |
| C6-C7-O8 | 123.5 |
| C6-C7-N9 | 113.2 |
| O8-C7-N9 | 123.2 |
| C7-N9-C10 | 121.7 |
| N9-C10-C11 | 127.3 |

### Cc1ccc(CC(=O)/N=C\N(C)C)cc1

| bond | length (Å) |
| --- | --- |
| C1-C2 | 1.503 |
| C2:C3 | 1.394 |
| C3:C4 | 1.390 |
| C4:C5 | 1.394 |
| C5-C6 | 1.507 |
| C6-C7 | 1.519 |
| C7=O8 | 1.221 |
| C7-N9 | 1.378 |
| N9=C10 | 1.291 |
| C10-N11 | 1.341 |
| N11-C12 | 1.450 |
| N11-C13 | 1.448 |
| C5:C14 | 1.394 |
| C14:C15 | 1.390 |
| C15:C2 | 1.395 |

| angle | value (degrees) |
| --- | --- |
| C1-C2-C3 | 121.0 |
| C1-C2-C15 | 120.9 |
| C3-C2-C15 | 118.1 |
| C2-C3-C4 | 121.0 |
| C3-C4-C5 | 120.7 |
| C4-C5-C6 | 120.5 |
| C4-C5-C14 | 118.4 |
| C6-C5-C14 | 121.0 |
| C5-C6-C7 | 108.3 |
| C6-C7-O8 | 121.5 |
| C6-C7-N9 | 113.9 |
| O8-C7-N9 | 124.5 |
| C7-N9-C10 | 124.2 |
| N9-C10-N11 | 129.7 |

### Cc1ccc(CC(=O)/N=C/N)cc1

| bond | length (Å) |
| --- | --- |
| C1-C2 | 1.503 |
| C2:C3 | 1.394 |
| C3:C4 | 1.390 |
| C4:C5 | 1.393 |
| C5-C6 | 1.509 |
| C6-C7 | 1.512 |
| C7=O8 | 1.215 |
| C7-N9 | 1.406 |
| N9=C10 | 1.286 |
| C10-N11 | 1.341 |
| C5:C12 | 1.394 |
| C12:C13 | 1.390 |
| C13:C2 | 1.394 |

| angle | value (degrees) |
| --- | --- |
| C1-C2-C3 | 121.0 |
| C1-C2-C13 | 120.9 |
| C3-C2-C13 | 118.1 |
| C2-C3-C4 | 121.1 |
| C3-C4-C5 | 120.6 |
| C4-C5-C6 | 121.3 |
| C4-C5-C12 | 118.5 |
| C6-C5-C12 | 120.1 |
| C5-C6-C7 | 109.4 |
| C6-C7-O8 | 122.4 |
| C6-C7-N9 | 112.9 |
| O8-C7-N9 | 124.7 |
| C7-N9-C10 | 113.9 |
| N9-C10-N11 | 121.9 |

### Cc1ccc(CC(=O)/N=C/[Si](C)(C)C)cc1

| bond | length (Å) |
| --- | --- |
| C1-C2 | 1.502 |
| C2:C3 | 1.394 |
| C3:C4 | 1.390 |
| C4:C5 | 1.394 |
| C5-C6 | 1.506 |
| C6-C7 | 1.518 |
| C7=O8 | 1.208 |
| C7-N9 | 1.408 |
| N9=C10 | 1.281 |
| C10-Si11 | 1.887 |
| Si11-C12 | 1.858 |
| Si11-C13 | 1.867 |
| Si11-C14 | 1.865 |
| C5:C15 | 1.393 |
| C15:C16 | 1.390 |
| C16:C2 | 1.394 |

| angle | value (degrees) |
| --- | --- |
| C1-C2-C3 | 121.2 |
| C1-C2-C16 | 120.8 |
| C3-C2-C16 | 118.0 |
| C2-C3-C4 | 121.0 |
| C3-C4-C5 | 120.7 |
| C4-C5-C6 | 120.1 |
| C4-C5-C15 | 118.4 |
| C6-C5-C15 | 121.3 |
| C5-C6-C7 | 110.9 |
| C6-C7-O8 | 123.9 |
| C6-C7-N9 | 112.9 |
| O8-C7-N9 | 123.2 |
| C7-N9-C10 | 118.5 |
| N9-C10-Si11 | 120.9 |